# Proton affinities, computed (isolated molecules, 298.15 K, ±0.5 kcal/mol)

## CC(=O)OCC(=O)SCC(C)(C)C

ion formed	atom	proton affinity (kcal/mol)
CC(=O)OCC(=[OH+])SCC(C)(C)C	O	208.8
CC(=O)OCC(=O)[SH+]CC(C)(C)C	S	192.9

## CC(=O)SCB(O)O

ion formed	atom	proton affinity (kcal/mol)
CC(=[OH+])SCB(O)O	O	197.1
CC(=O)[SH+]CB(O)O	S	191.3
CC(=O)SCB(O)[OH2+]	O	181.5